Torsional energies of O=[N+]([O-])Cc1ccc(F)cc1 (computed, gas phase, the rest relaxed at each angle, atoms numbered as in the SMILES, hydrogens last, machine-learned potential, ±0.004 eV):

{"n2_c4_c5_c6_angle_degrees": -150, "energy_ev": 0.064}
{"n2_c4_c5_c6_angle_degrees": -120, "energy_ev": 0.020}
{"n2_c4_c5_c6_angle_degrees": -90, "energy_ev": 0.000}
{"n2_c4_c5_c6_angle_degrees": -60, "energy_ev": 0.020}
{"n2_c4_c5_c6_angle_degrees": -30, "energy_ev": 0.066}
{"n2_c4_c5_c6_angle_degrees": 0, "energy_ev": 0.087}
{"n2_c4_c5_c6_angle_degrees": 30, "energy_ev": 0.066}
{"n2_c4_c5_c6_angle_degrees": 60, "energy_ev": 0.020}
{"n2_c4_c5_c6_angle_degrees": 90, "energy_ev": 0.000}
{"n2_c4_c5_c6_angle_degrees": 120, "energy_ev": 0.020}
{"n2_c4_c5_c6_angle_degrees": 150, "energy_ev": 0.064}
{"n2_c4_c5_c6_angle_degrees": 180, "energy_ev": 0.087}